## Calculated enthalpies of homolysis (isolated molecules, 298.15 K, machine-learned potential, ±2 kJ/mol)

### C=CCNC=CCO

bond: radicals formed, enthalpy of homolysis (kJ/mol)
C-C: [CH]=C + [CH2]NC=CCO, 383.9
C-N: [CH2]C=C + [NH]C=CCO, 238.9
C-N: C=CC[NH] + [CH]=CCO, 421.8
C-C: [CH]=CNCC=C + [CH2]O, 415.2
C-O: [CH2]C=CNCC=C + [OH], 323.7
C-H: [CH]=CCNC=CCO + [H], 468.1
C-H: C=[C]CNC=CCO + [H], 454.5
C-H: C=C[CH]NC=CCO + [H], 329.6
N-H: C=CC[N]C=CCO + [H], 363.1
C-H: C=CCN[C]=CCO + [H], 451.0
C-H: C=CCNC=[C]CO + [H], 463.9
C-H: C=CCNC=C[CH]O + [H], 335.8
O-H: C=CCNC=CC[O] + [H], 436.1

### C=CCNC=CCOC

C-C: [CH]=C + [CH2]NC=CCOC, 380.4
C-N: [CH2]C=C + COCC=C[NH], 238.3
C-N: C=CC[NH] + [CH]=CCOC, 422.6
C-C: [CH]=CNCC=C + [CH2]OC, 413.6
C-O: [CH2]C=CNCC=C + C[O], 287.1
C-O: C=CCNC=CC[O] + [CH3], 345.5
C-H: [CH]=CCNC=CCOC + [H], 465.4
C-H: C=[C]CNC=CCOC + [H], 450.8
C-H: C=C[CH]NC=CCOC + [H], 316.3
N-H: C=CC[N]C=CCOC + [H], 360.6
C-H: C=CCN[C]=CCOC + [H], 452.2
C-H: C=CCNC=[C]COC + [H], 464.7
C-H: C=CCNC=C[CH]OC + [H], 344.2
C-H: [CH2]OCC=CNCC=C + [H], 402.7

### C=CCNC=CCc1ccccc1

C-C: [CH]=C + [CH2]NC=CCc1ccccc1, 386.8
C-N: [CH2]C=C + [NH]C=CCc1ccccc1, 231.5
C-N: C=CC[NH] + [CH]=CCc1ccccc1, 421.1
C-C: [CH]=CNCC=C + [CH2]c1ccccc1, 376.6
C-C: [CH2]C=CNCC=C + [c]1ccccc1, 359.0
C-H: [CH]=CCNC=CCc1ccccc1 + [H], 468.0
C-H: C=[C]CNC=CCc1ccccc1 + [H], 451.1
C-H: C=C[CH]NC=CCc1ccccc1 + [H], 319.8
N-H: C=CC[N]C=CCc1ccccc1 + [H], 352.9
C-H: C=CCN[C]=CCc1ccccc1 + [H], 451.7
C-H: C=CCNC=[C]Cc1ccccc1 + [H], 462.0
C-H: C=CCNC=C[CH]c1ccccc1 + [H], 336.2
C-H: C=CCNC=CCc1[c]cccc1 + [H], 472.2
C-H: C=CCNC=CCc1c[c]ccc1 + [H], 469.9
C-H: C=CCNC=CCc1cc[c]cc1 + [H], 472.3